**Acidities, computed (isolated molecules, 298.15 K, machine-learned potential, ±2 kJ/mol)**

C#CCNC(=O)OCCl:

| ion formed | atom | deprotonation enthalpy (kJ/mol) |
| --- | --- | --- |
| C#CC[N-]C(=O)OCCl | N | 1446.2 |
| [C-]#CCNC(=O)OCCl | C | 1533.3 |

C#CCNC(=O)OCN(C)C:

| ion formed | atom | deprotonation enthalpy (kJ/mol) |
| --- | --- | --- |
| C#CC[N-]C(=O)OCN(C)C | N | 1478.3 |
| [C-]#CCNC(=O)OCN(C)C | C | 1546.8 |

C#CCNC(=O)OCO:

| ion formed | atom | deprotonation enthalpy (kJ/mol) |
| --- | --- | --- |
| C#CC[N-]C(=O)OCO | N | 1456.5 |
| [C-]#CCNC(=O)OCO | C | 1536.6 |

C#CCNC(=O)OCOC(C)=O:

| ion formed | atom | deprotonation enthalpy (kJ/mol) |
| --- | --- | --- |
| C#CC[N-]C(=O)OCOC(C)=O | N | 1456.9 |
| C#CCNC(=O)OCOC([CH2-])=O | C | 1510.2 |
| [C-]#CCNC(=O)OCOC(C)=O | C | 1539.0 |

C#CCNC(=O)OCS:

| ion formed | atom | deprotonation enthalpy (kJ/mol) |
| --- | --- | --- |
| C#CCNC(=O)OC[S-] | S | 1411.7 |
| C#CC[N-]C(=O)OCS | N | 1459.0 |
| [C-]#CCNC(=O)OCS | C | 1538.2 |

C#CCNC(=O)OCSC:

| ion formed | atom | deprotonation enthalpy (kJ/mol) |
| --- | --- | --- |
| C#CC[N-]C(=O)OCSC | N | 1462.3 |
| [C-]#CCNC(=O)OCSC | C | 1545.2 |